**Geometry (calculated, isolated molecules, Å, at the energy minimum)**

CNc1ccc(NC(=O)N[C@@H]2CNC[C@@H]3CCCC[C@H]3C2)cc1, C18H28N4O

Rotational constants (GHz): 0.303, 0.170, 0.122

51
CNc1ccc(NC(=O)N[C@@H]2CNC[C@@H]3CCCC[C@H]3C2)cc1
C -4.6275 3.4244 0.4709
N -3.2470 3.8219 0.6405
C -2.3984 3.0509 1.4226
C -1.1752 3.5853 1.8510
C -0.2803 2.8199 2.5779
C -0.5869 1.5025 2.9256
N 0.3181 0.7173 3.6798
C 1.0285 -0.3704 3.1998
O 1.9004 -0.8985 3.8719
N 0.6578 -0.8156 1.9686
C 1.4056 -1.8689 1.2992
C 2.8073 -1.3816 0.9119
N 3.3802 -2.1578 -0.1789
C 3.1497 -1.5519 -1.4843
C 1.7636 -1.7969 -2.0757
C 1.6641 -1.0117 -3.3847
C 0.3273 -1.2002 -4.0870
C -0.8142 -0.8199 -3.1549
C -0.7379 -1.6229 -1.8649
C 0.5971 -1.4644 -1.1322
C 0.5949 -2.3666 0.1096
C -1.8111 0.9777 2.5259
C -2.7042 1.7324 1.7717
H -5.1511 4.2112 -0.0648
H -5.1400 3.2429 1.4213
H -4.6889 2.5178 -0.1296
H -3.1155 4.8103 0.7663
H -0.9219 4.6046 1.5883
H 0.6693 3.2413 2.8798
H 0.7521 1.1275 4.4883
H 0.0826 -0.2136 1.4041
H 1.5085 -2.6850 2.0138
H 2.7365 -0.3178 0.6407
H 3.4442 -1.4455 1.7919
H 4.3739 -2.2536 -0.0352
H 3.8842 -1.9590 -2.1819
H 3.3130 -0.4622 -1.4425
H 1.6814 -2.8665 -2.3056
H 1.8020 0.0530 -3.1654
H 2.4855 -1.3028 -4.0441
H 0.2939 -0.6021 -4.9989
H 0.2162 -2.2463 -4.3870
H -0.7463 0.2470 -2.9199
H -1.7782 -0.9781 -3.6408
H -1.5478 -1.3362 -1.1894
H -0.8817 -2.6857 -2.0905
H 0.6899 -0.4100 -0.8330
H 0.9706 -3.3487 -0.1774
H -0.4323 -2.5079 0.4556
H -2.0673 -0.0324 2.8152
H -3.6451 1.2927 1.4767

CNc1ccc(NC(=O)N[C@@H]2CNC[C@H]3CCCC[C@@H]3C2)cc1, C18H28N4O

Rotational constants (GHz): 0.410, 0.109, 0.097

51
CNc1ccc(NC(=O)N[C@@H]2CNC[C@H]3CCCC[C@@H]3C2)cc1
C 5.4825 2.4513 -3.1869
N 5.5437 1.9727 -1.8236
C 4.8563 0.8224 -1.4643
C 5.1623 0.1817 -0.2551
C 4.4547 -0.9330 0.1579
C 3.4322 -1.4618 -0.6329
N 2.7179 -2.6149 -0.2252
C 1.4043 -2.6320 0.2149
O 0.9280 -3.6320 0.7284
N 0.6981 -1.4882 0.0163
C -0.6808 -1.3698 0.4596
C -1.5905 -2.0979 -0.5275
N -3.0033 -1.9432 -0.2152
C -3.5569 -0.6816 -0.6952
C -3.5354 0.4401 0.3528
C -4.8429 0.5127 1.1391
C -4.8555 1.7028 2.0920
C -3.6487 1.6822 3.0229
C -2.3456 1.5608 2.2402
C -2.3620 0.3328 1.3314
C -1.0120 0.1071 0.6455
C 3.1421 -0.8442 -1.8441
C 3.8324 0.2926 -2.2543
H 6.1732 3.2829 -3.2942
H 4.4828 2.8196 -3.4128
H 5.7394 1.6817 -3.9219
H 6.4516 2.0445 -1.3992
H 5.9503 0.5807 0.3710
H 4.6893 -1.4018 1.1041
H 3.2413 -3.3939 0.1358
H 1.1755 -0.6714 -0.3210
H -0.7685 -1.8697 1.4259
H -1.3572 -1.7229 -1.5372
H -1.3284 -3.1542 -0.4912
H -3.5140 -2.7139 -0.6165
H -4.5920 -0.8482 -0.9990
H -3.0140 -0.3517 -1.5920
H -3.4232 1.3880 -0.1901
H -5.6855 0.5813 0.4469
H -4.9651 -0.4195 1.7002
H -5.7801 1.7161 2.6713
H -4.8370 2.6257 1.5039
H -3.6357 2.5774 3.6466
H -3.7317 0.8254 3.6980
H -1.5015 1.4936 2.9304
H -2.1900 2.4602 1.6341
H -2.5549 -0.5379 1.9663
H -0.2214 0.5423 1.2632
H -0.9791 0.6253 -0.3203
H 2.3736 -1.2664 -2.4775
H 3.5815 0.7464 -3.2013

CO[C@@H](O)C(=O)Cc1ccc(N)cc1, C10H13NO3

Rotational constants (GHz): 1.177, 0.409, 0.353

27
CO[C@@H](O)C(=O)Cc1ccc(N)cc1
C 2.8700 1.6594 0.1823
O 2.4212 0.6632 -0.7221
C 1.2907 1.0795 -1.4419
O 1.5454 2.1205 -2.3172
C 0.8472 -0.1713 -2.2087
O 0.8098 -0.1348 -3.4181
C 0.5222 -1.4054 -1.4040
C -0.4231 -1.1140 -0.2675
C -1.7867 -0.9507 -0.5080
C -2.6657 -0.6360 0.5186
C -2.1992 -0.4741 1.8247
N -3.0684 -0.0960 2.8488
C -0.8347 -0.6355 2.0716
C 0.0363 -0.9507 1.0375
H 3.7262 1.2464 0.7063
H 2.0827 1.9020 0.9016
H 3.1646 2.5626 -0.3498
H 0.5149 1.4052 -0.7407
H 1.6083 1.7228 -3.1969
H 0.1141 -2.1445 -2.0912
H 1.4684 -1.7809 -1.0111
H -2.1699 -1.0731 -1.5134
H -3.7200 -0.5113 0.3082
H -2.7617 -0.3554 3.7712
H -4.0286 -0.3542 2.6957
H -0.4559 -0.5106 3.0780
H 1.0922 -1.0633 1.2458